Tautomeric equilibria (calculated, isolated molecules, 298.15 K, machine-learned potential, ±2 kJ/mol)

| tautomer A | tautomer B | ΔH (A to B) (kJ/mol) | ΔG (A to B) (kJ/mol) |
| --- | --- | --- | --- |
| COCC=C([SiH3])S | COCCC([SiH3])=S | 8.3 | 12.8 |
| COc1ccc(C(S)=C[Si](C)(C)C)cc1 | COc1ccc(C(=S)C[Si](C)(C)C)cc1 | -20.7 | -17.7 |